# Electron affinities of radicals (calculated, gas phase, 298.15 K, from a machine-learned potential, ±0.02 eV)

{"radical": "NC(O)COP([O])(=O)O", "anion": "NC(O)COP(=O)([O-])O", "electron_affinity_ev": 4.580}
{"radical": "NC(CO)OP([O])(=O)O", "anion": "NC(CO)OP(=O)([O-])O", "electron_affinity_ev": 4.656}
{"radical": "[O]C(=O)C(O)COP(=O)(O)O", "anion": "O=C([O-])C(O)COP(=O)(O)O", "electron_affinity_ev": 4.733}
{"radical": "[O]P(=O)(O)OC(C=O)CO", "anion": "O=CC(CO)OP(=O)([O-])O", "electron_affinity_ev": 4.762}
{"radical": "[O]P(=O)(O)OC(CO)C(=O)O", "anion": "O=C(O)C(CO)OP(=O)([O-])O", "electron_affinity_ev": 5.061}
{"radical": "[O]P(=O)(O)OC(CO)CC(=O)O", "anion": "O=C(O)CC(CO)OP(=O)([O-])O", "electron_affinity_ev": 5.180}
{"radical": "[O]P(=O)(O)OCC(O)C(=O)O", "anion": "O=C(O)C(O)COP(=O)([O-])O", "electron_affinity_ev": 5.193}